Bonds broken and formed, computed (gas phase, 298.15 K, bond dissociation enthalpies in kJ/mol, machine-learned potential, ±2 kJ/mol)

N#Cc1ccc(CSCC=O)cc1 + C -> CSCc1ccc(C#N)cc1 + CC=O
Broken: S-C in N#Cc1ccc(CSCC=O)cc1 292, C-H in C 438
Formed: S-C in CSCc1ccc(C#N)cc1 315, C-H in CC=O 399
ΔH = 730 - 714 = 16 kJ/mol